**Acidities, computed (gas phase, 298.15 K, machine-learned potential, ±0.5 kcal/mol)**

**CC(CO)CS(C)(=O)=O**

| ion formed | atom | deprotonation enthalpy (kcal/mol) |
| --- | --- | --- |
| CC(C[O-])CS(C)(=O)=O | O | 359.3 |
| [CH2-]S(=O)(=O)CC(C)CO | C | 360.3 |
| CC([CH-]S(C)(=O)=O)CO | C | 361.2 |

**CC(=O)NC1CCCC1C(F)(F)F**

| ion formed | atom | deprotonation enthalpy (kcal/mol) |
| --- | --- | --- |
| CC(=O)[N-]C1CCCC1C(F)(F)F | N | 351.8 |
| [CH2-]C(=O)NC1CCCC1C(F)(F)F | C | 369.3 |

**Nc1ncncn1**

| ion formed | atom | deprotonation enthalpy (kcal/mol) |
| --- | --- | --- |
| [NH-]c1ncncn1 | N | 351.6 |

**O=C(O)c1cc(Br)[nH]n1**

| ion formed | atom | deprotonation enthalpy (kcal/mol) |
| --- | --- | --- |
| O=C(O)c1cc(Br)[n-]n1 | N | 323.5 |
| O=C([O-])c1cc(Br)[nH]n1 | O | 340.1 |